## Conformers, computed (gas phase, atoms numbered as in the SMILES, hydrogens last, ±0.004 eV)

### c1cc(-c2ccc(C3CC3)s2)ccn1

conformer: shape | energy above the lowest (eV)
- 1: C2-C3-C4-C5 -14°; C6-C7-C8-C9 -100° | 0.000
- 2: C2-C3-C4-C5 18°; C6-C7-C8-C9 -25° | 0.011

### CCO[C@@]12CC[C@@H](CC)S[C@@H]1[C@@H](C)[C@@H](S)C2

- 1: C1-C2-O3-C4 -167°; C2-O3-C4-C5 -167°; C6-C7-C8-C9 -68°; C12-C14-S15-H38 169°; O3 on C4 axial; C16 on C4 equatorial; C8 on C7 equatorial; C12 on C11 axial | 0.000
- 2: C1-C2-O3-C4 169°; C2-O3-C4-C5 58°; C6-C7-C8-C9 -176°; C12-C14-S15-H38 -67°; O3 on C4 axial; C16 on C4 equatorial; C8 on C7 equatorial; C12 on C11 axial | 0.010
- 3: C1-C2-O3-C4 167°; C2-O3-C4-C5 55°; C6-C7-C8-C9 -176°; C12-C14-S15-H38 70° | 0.018
- 4: C1-C2-O3-C4 172°; C2-O3-C4-C5 61°; C6-C7-C8-C9 -67°; C12-C14-S15-H38 -69°; O3 on C4 axial; C16 on C4 equatorial; C8 on C7 equatorial; C12 on C11 axial | 0.031
- 5: C1-C2-O3-C4 172°; C2-O3-C4-C5 57°; C6-C7-C8-C9 -68°; C12-C14-S15-H38 71° | 0.035

### CCO[C@@]12CC[C@@H](CC)S[C@@H]1[C@@H](C)[C@H](S)C2

- 1: C1-C2-O3-C4 -169°; C2-O3-C4-C5 -166°; C6-C7-C8-C9 -175°; C12-C14-S15-H38 173°; O3 on C4 axial; C16 on C4 equatorial; C8 on C7 equatorial; C12 on C11 axial | 0.000
- 2: C1-C2-O3-C4 -169°; C2-O3-C4-C5 -166°; C6-C7-C8-C9 -65°; C12-C14-S15-H38 59°; O3 on C4 axial; C16 on C4 equatorial; C8 on C7 equatorial; C12 on C11 axial | 0.011
- 3: C1-C2-O3-C4 168°; C2-O3-C4-C5 58°; C6-C7-C8-C9 -66°; C12-C14-S15-H38 172°; O3 on C4 axial; C16 on C4 equatorial; C8 on C7 equatorial; C12 on C11 axial | 0.030
- 4: C1-C2-O3-C4 -165°; C2-O3-C4-C5 78°; C6-C7-C8-C9 -60°; C12-C14-S15-H38 70° | 0.063
- 5: C1-C2-O3-C4 173°; C2-O3-C4-C5 54°; C6-C7-C8-C9 -177°; C12-C14-S15-H38 178° | 0.099